# Geometry and vibrations, calculated (gas phase, Å, at the energy minimum)

## CCO[C@H]1CCN[C@H](C)[C@H]1O, C8H17NO2

28
CCO[C@H]1CCN[C@H](C)[C@H]1O C8H17NO2
C 0.2008 0.6122 -1.6764
H 1.6143 1.1052 -3.2145
N 0.0318 -0.7578 -2.1545
H 2.1740 0.2631 -0.9372
H 0.3572 -0.0085 3.1327
H -0.0570 1.5162 -3.6169
H -0.7397 1.0168 -1.2706
H -2.6229 0.2590 2.4861
H 0.8401 2.5103 -2.4623
H -0.5589 -0.7516 -2.9755
H 1.6148 -0.4422 1.2979
C -1.7449 0.4836 3.0884
C 0.4653 -1.7488 0.0050
C 0.6788 1.4936 -2.8119
C -0.5334 -1.6310 -1.1334
H -1.9338 0.1633 4.1119
H 0.0787 -2.3962 0.7931
H -1.5906 1.5610 3.0850
H 0.6709 2.0238 0.6080
H -0.7166 -2.6102 -1.5737
C 1.2144 0.5915 -0.5328
H -0.6879 -1.3090 2.5471
C -0.5341 -0.2257 2.5339
C 0.7980 -0.3748 0.5702
O 1.4113 1.8832 0.0078
H 1.3845 -2.2001 -0.3737
H -1.4864 -1.2508 -0.7403
O -0.3287 0.2240 1.2066

Harmonic vibrations (cm^-1): 46, 65, 92, 151, 187, 226, 249, 262, 286, 302, 344, 376, 415, 447, 469, 495, 522, 613, 700, 786, 819, 827, 880, 894, 913, 957, 998, 1030, 1052, 1093, 1100, 1121, 1134, 1144, 1160, 1174, 1184, 1191, 1249, 1259, 1280, 1309, 1316, 1345, 1370, 1376, 1380, 1383, 1408, 1411, 1423, 1441, 1449, 1476, 1484, 1493, 1502, 1508, 1508, 1514, 1535, 2946, 2968, 2996, 3006, 3034, 3036, 3048, 3049, 3065, 3088, 3095, 3107, 3130, 3133, 3141, 3528, 3779
Zero-point energy: 665.5 kJ/mol
Entropy at 298.15 K (vibrations below 60 cm^-1 counted as 60): 443.4 J/(mol K)
Rotational constants (GHz): 1.637, 0.776, 0.635

## CCO[C@H]1CCN[C@H](C)[C@@H]1O, C8H17NO2

28
CCO[C@H]1CCN[C@H](C)[C@@H]1O C8H17NO2
H 0.2132 -1.2599 -0.8750
C -0.2329 0.9404 0.5936
H 3.4752 2.5370 -1.3929
H -2.1018 -2.1672 -0.6084
H 1.2008 -0.5281 1.2695
H -0.0151 1.6606 1.3893
C 2.5128 2.0604 -1.5733
H -1.9010 1.9801 -0.2469
H -1.6063 0.0028 -1.6692
H 1.6439 2.7713 0.2687
H -0.3947 -3.1790 1.4294
H 1.1622 -2.9996 0.6154
H -2.2997 0.9609 1.1382
H 1.9212 2.7035 -2.2221
C 1.7889 1.8282 -0.2700
C 0.1251 -0.4635 1.0980
C -0.2923 -1.5100 0.0675
O -0.5071 -0.7044 2.3421
H -0.2222 -3.6372 -0.2712
H -1.3924 -1.0172 2.1152
O 0.5270 1.2576 -0.5648
H -3.1826 -0.1062 -0.8695
C -2.1068 -0.1216 -0.7007
H 2.3705 1.1648 0.3786
H 2.6828 1.1162 -2.0870
C -1.7066 1.0170 0.2244
C 0.0835 -2.9163 0.4879
N -1.7456 -1.3909 -0.0668

Harmonic vibrations (cm^-1): 49, 65, 103, 138, 206, 215, 236, 253, 270, 313, 326, 354, 410, 483, 513, 526, 545, 660, 708, 791, 810, 822, 883, 903, 912, 975, 1006, 1014, 1030, 1085, 1104, 1110, 1132, 1142, 1155, 1167, 1188, 1190, 1220, 1263, 1281, 1305, 1323, 1343, 1366, 1379, 1384, 1399, 1408, 1412, 1421, 1434, 1443, 1474, 1482, 1492, 1503, 1508, 1509, 1513, 1535, 2980, 2987, 2993, 3016, 3027, 3039, 3049, 3056, 3067, 3090, 3107, 3111, 3129, 3132, 3134, 3531, 3732
Zero-point energy: 666.1 kJ/mol
Entropy at 298.15 K (vibrations below 60 cm^-1 counted as 60): 442.8 J/(mol K)
Rotational constants (GHz): 1.576, 0.745, 0.681

## C=C[C@H](NC(=O)c1ccccc1)C(N)=O, C11H12N2O2

27
C=C[C@H](NC(=O)c1ccccc1)C(N)=O C11H12N2O2
H -2.1058 0.0129 -0.5039
H -1.7358 -3.3869 2.5647
H -0.4534 -1.1540 -0.0727
C -1.6964 0.9012 -0.9660
C -0.4127 1.3454 -0.6477
H -0.3362 4.1502 -2.5492
C 0.0684 2.5242 -1.2150
H -1.7797 -1.7223 1.7693
C 0.1298 -2.5958 2.0243
H 1.3086 -0.8257 2.2378
N 0.2104 -0.6835 0.5170
C 0.9715 -1.4980 1.4447
O 1.4371 1.1846 0.8387
H 1.0573 2.8610 -0.9410
C -1.9928 2.7893 -2.4312
C -0.7169 3.2405 -2.1077
N 3.1386 -1.1217 0.4437
C 2.2334 -2.0694 0.7699
H -2.6056 3.3486 -3.1236
H 0.6841 -3.4516 2.3828
C -2.4837 1.6226 -1.8557
H 3.9586 -1.4026 -0.0617
C -1.1975 -2.5646 2.1184
H -3.4802 1.2782 -2.0917
H 2.9256 -0.1463 0.5933
O 2.3838 -3.2585 0.5651
C 0.4896 0.6220 0.2972

Harmonic vibrations (cm^-1): 34, 36, 55, 85, 93, 133, 168, 205, 236, 291, 322, 354, 404, 410, 420, 425, 494, 499, 535, 604, 625, 654, 681, 693, 701, 719, 772, 814, 857, 862, 928, 944, 947, 996, 1014, 1015, 1016, 1023, 1044, 1051, 1103, 1132, 1148, 1176, 1194, 1205, 1272, 1282, 1323, 1329, 1353, 1364, 1399, 1456, 1481, 1523, 1556, 1625, 1633, 1652, 1691, 1709, 1769, 3050, 3150, 3177, 3189, 3199, 3201, 3209, 3216, 3244, 3520, 3639, 3702
Zero-point energy: 568.4 kJ/mol
Entropy at 298.15 K (vibrations below 60 cm^-1 counted as 60): 495.3 J/(mol K)
Rotational constants (GHz): 1.172, 0.335, 0.286

## CC(C)C(=O)/C=C/[C@H](O)[N+](=O)[O-], C7H11NO4

23
CC(C)C(=O)/C=C/[C@H](O)[N+](=O)[O-] C7H11NO4
H -1.2595 3.5794 -0.1368
H 0.8589 0.9026 0.4993
C 1.2896 -1.5050 -0.6779
O -0.1042 2.9910 1.4115
C 0.0839 -0.6246 -0.9279
C 1.4320 -2.5767 -1.7430
C 0.0211 0.6407 -0.1334
C 1.1674 -2.1156 0.7223
O -2.3726 2.4231 2.5063
C -1.0372 1.4442 -0.2192
O -3.4726 2.8372 0.6773
H 1.5336 -2.1387 -2.7339
H 2.1658 -0.8484 -0.6872
H 2.0549 -2.7032 0.9511
C -1.1327 2.7350 0.5378
H -0.3314 2.5603 2.2468
H 0.5529 -3.2183 -1.7548
N -2.4521 2.6746 1.3145
H 2.3086 -3.1908 -1.5412
H 0.3009 -2.7753 0.7670
O -0.7968 -0.9226 -1.7069
H -1.8667 1.1870 -0.8670
H 1.0562 -1.3559 1.4953

Harmonic vibrations (cm^-1): 23, 44, 58, 81, 114, 129, 208, 218, 238, 245, 270, 311, 318, 360, 378, 449, 469, 606, 663, 674, 707, 776, 854, 885, 907, 930, 937, 973, 982, 1020, 1079, 1111, 1155, 1192, 1211, 1263, 1290, 1316, 1325, 1356, 1389, 1400, 1410, 1421, 1426, 1492, 1495, 1510, 1518, 1634, 1693, 1760, 3022, 3039, 3048, 3111, 3116, 3123, 3127, 3133, 3184, 3190, 3739
Zero-point energy: 479.2 kJ/mol
Entropy at 298.15 K (vibrations below 60 cm^-1 counted as 60): 480.9 J/(mol K)
Rotational constants (GHz): 2.005, 0.394, 0.370

## CC(C)C(=O)/C=C\[C@H](O)[N+](=O)[O-], C7H11NO4

23
CC(C)C(=O)/C=C\[C@H](O)[N+](=O)[O-] C7H11NO4
H 0.9111 -3.5662 -0.9475
C -0.4454 -1.0339 0.8903
H -0.8400 1.6456 -1.2486
H -0.8702 -3.0224 0.4755
C -1.4353 1.5882 -0.3373
H 1.0197 2.6637 1.8824
H 0.9776 2.8613 0.1361
H -2.0928 0.7233 -0.4165
O 0.8738 -0.7657 -2.3183
C -0.1909 -2.2019 0.2865
H 2.1272 -1.2110 -0.0196
N 0.4293 -1.8588 -2.0305
H -0.2655 3.6230 1.1366
H -1.3232 -0.9824 1.5232
O 1.5088 0.2856 0.5572
H -2.0529 2.4820 -0.2717
H -1.1447 1.3917 1.7785
O 2.1660 -2.1158 -0.3864
C 0.3083 0.2461 0.7638
C 0.9076 -2.5080 -0.7069
O -0.4094 -2.4864 -2.6579
C 0.3577 2.7376 1.0220
C -0.5168 1.5042 0.8891

Harmonic vibrations (cm^-1): 18, 33, 44, 100, 141, 186, 211, 223, 239, 283, 298, 339, 347, 383, 447, 473, 568, 650, 684, 717, 742, 777, 820, 874, 898, 921, 937, 947, 982, 1004, 1082, 1112, 1156, 1204, 1218, 1265, 1315, 1318, 1382, 1384, 1398, 1411, 1427, 1437, 1492, 1496, 1509, 1518, 1527, 1622, 1674, 1740, 3028, 3040, 3050, 3120, 3127, 3130, 3135, 3142, 3163, 3190, 3494
Zero-point energy: 482.1 kJ/mol
Entropy at 298.15 K (vibrations below 60 cm^-1 counted as 60): 465.3 J/(mol K)
Rotational constants (GHz): 1.552, 0.624, 0.575

## COC(=O)[C@H]1C[C@H](OC(=O)c2ncn[nH]2)O[C@@H](N)C1, C10H14N4O5

33
COC(=O)[C@H]1C[C@H](OC(=O)c2ncn[nH]2)O[C@@H](N)C1 C10H14N4O5
H 0.5534 -3.1707 -0.8493
O 1.2761 -0.4187 -3.6236
N -2.9497 0.9824 5.2182
H 1.6555 1.2486 0.5323
O -0.2956 -0.8045 -0.2628
C 0.9693 -1.4277 0.0645
O -0.0497 1.2393 -2.9076
H -1.1465 0.9729 -0.5501
H -1.1853 1.2555 6.3216
C 1.7065 0.4435 -1.4549
N -3.0757 0.8256 3.8927
H -3.9711 0.6962 3.4536
H 2.9952 -0.9967 -0.4738
H 0.1580 -3.1458 0.7396
C 0.8606 0.4732 -2.7134
H 1.0050 -1.1448 -5.4833
H 2.0434 -1.6756 -1.7818
C 2.0159 -0.9743 -0.9502
H 2.6427 0.9339 -1.7306
H -0.5039 -0.6483 -4.6652
C 0.5373 -0.3991 -4.8514
H 1.2362 -1.1093 1.0740
O -0.5090 0.7918 1.4097
N 0.8436 -2.8425 0.0623
C -1.7672 0.7044 1.8338
C 1.0171 1.2364 -0.3511
H 0.5917 0.5849 -5.3089
C -1.8714 0.8634 3.3001
C -1.6367 1.1102 5.3567
H 0.8302 2.2642 -0.6506
N -0.9254 1.0435 4.2038
C -0.3045 0.5607 -0.0064
O -2.7456 0.5271 1.1520

Harmonic vibrations (cm^-1): 22, 29, 36, 50, 69, 81, 100, 144, 155, 165, 203, 224, 237, 259, 316, 329, 349, 366, 393, 430, 478, 506, 509, 531, 618, 626, 652, 681, 688, 710, 786, 808, 824, 835, 842, 884, 908, 915, 936, 966, 976, 998, 1014, 1040, 1047, 1074, 1123, 1137, 1156, 1179, 1186, 1194, 1213, 1219, 1230, 1248, 1256, 1290, 1305, 1316, 1334, 1342, 1362, 1384, 1390, 1403, 1420, 1436, 1464, 1479, 1490, 1496, 1499, 1500, 1509, 1580, 1673, 1782, 1788, 3054, 3056, 3067, 3072, 3075, 3125, 3135, 3151, 3165, 3181, 3278, 3515, 3606, 3657
Zero-point energy: 689.8 kJ/mol
Entropy at 298.15 K (vibrations below 60 cm^-1 counted as 60): 567.1 J/(mol K)
Rotational constants (GHz): 0.936, 0.174, 0.165